Reaction enthalpies from bond strengths, computed (isolated molecules, 298.15 K, bond dissociation enthalpies in kJ/mol, machine-learned potential, ±2 kJ/mol):

NC(=O)C1CC(F)C(=O)O1 + Br -> NC(=O)C1CC(Br)C(=O)O1 + F; broken C-F in NC(=O)C1CC(F)C(=O)O1 428.1, Br-H in Br 364.7; formed C-Br in NC(=O)C1CC(Br)C(=O)O1 257.4, F-H in F 570.3; ΔH 792.8 - 827.7 = -34.9 kJ/mol

CC(=O)C(O)Cl + BrBr -> CC(=O)Br + OC(Cl)Br; broken C-C in CC(=O)C(O)Cl 338.2, Br-Br in BrBr 192.5; formed C-Br in CC(=O)Br 290.0, C-Br in OC(Cl)Br 268.7; ΔH 530.7 - 558.7 = -28.0 kJ/mol